Reaction enthalpies from bond strengths (calculated, isolated molecules, 298.15 K, bond dissociation enthalpies in kcal/mol, ±0.6 kcal/mol)

O=C(CCO)OC(=O)Cc1ccco1 + hydrogen chloride (Cl) → O=C(CCl)OC(=O)CCO + furan (c1ccoc1): ΔH 13.1 kcal/mol
  broken: C-C in O=C(CCO)OC(=O)Cc1ccco1 107.7, Cl-H in hydrogen chloride (Cl) 103.0
  formed: C-Cl in O=C(CCl)OC(=O)CCO 77.7, C-H in furan (c1ccoc1) 119.9